Tautomers (calculated, gas phase, 298.15 K, machine-learned potential, ±0.7 kcal/mol):

tautomer A: tautomer B, ΔH (A to B) (kcal/mol), ΔG (A to B) (kcal/mol)
C=C(O)CC(O)=Nc1cccc(CC)c1: CCc1cccc(NC(=O)CC(C)=O)c1, -22.4, -23.1
C=C(O)CC(=O)Nc1cccc(CC)c1: CCc1cccc(NC(=O)CC(C)=O)c1, -11.2, -12.1
CCc1cccc(N=C(O)CC(C)=O)c1: CCc1cccc(NC(=O)CC(C)=O)c1, -12.9, -12.9
CCc1cccc(N=C(O)C=C(C)O)c1: CCc1cccc(NC(=O)CC(C)=O)c1, -10.2, -11.2
CC(=O)CN=C(O)CF: CC(=O)CNC(=O)CF, -17.0, -18.3
C=C(O)CNC(O)=CF: CC(=O)CNC(=O)CF, -39.5, -41.1
C=C(O)CNC(=O)CF: CC(=O)CNC(=O)CF, -13.2, -14.1
CC(O)=CN=C(O)CF: CC(=O)CNC(=O)CF, -19.0, -20.0
OC(=CCc1ccccc1)OCC1CC1: O=C(CCc1ccccc1)OCC1CC1, -28.0, -27.6